## Computed electron affinities of radicals (isolated molecules, 298.15 K, ±0.02 eV)

radical: anion; electron affinity (eV)
COC(CC(F)(F)F)=NC[CH]C#N: COC(CC(F)(F)F)=NC[CH-]C#N; 1.921
COC(CC(F)(F)F)=NCC[O]: COC(CC(F)(F)F)=NCC[O-]; 2.463
COC(CC(F)(F)F)=NC[O]: COC(CC(F)(F)F)=NC[O-]; 2.626